# Bond lengths and angles, calculated (isolated molecules, atoms numbered as in the SMILES, hydrogens last)

## O=C(O)/C(COC(F)(F)F)=N\O

bond: length (Å)
- O1=C2: 1.199
- C2-O3: 1.331
- C2-C4: 1.514
- C4-C5: 1.495
- C5-O6: 1.435
- O6-C7: 1.342
- C7-F8: 1.334
- C7-F9: 1.318
- C7-F10: 1.339
- C4=N11: 1.279
- N11-O12: 1.394

angle: value (degrees)
- O1-C2-O3: 122.3
- O1-C2-C4: 119.2
- O3-C2-C4: 118.4
- C2-C4-C5: 115.7
- C2-C4-N11: 129.4
- C5-C4-N11: 114.9
- C4-C5-O6: 106.0
- C5-O6-C7: 114.5
- O6-C7-F8: 112.7
- O6-C7-F9: 108.2
- O6-C7-F10: 112.1
- F8-C7-F9: 108.7
- F8-C7-F10: 106.6
- F9-C7-F10: 108.5

## CCN(C)c1ccncc1Nc1cccc(C(C)=O)c1

bond: length (Å)
- C1-C2: 1.519
- C2-N3: 1.469
- N3-C4: 1.449
- N3-C5: 1.392
- C5:C6: 1.401
- C6:C7: 1.387
- C7:N8: 1.333
- N8:C9: 1.332
- C9:C10: 1.392
- C10-N11: 1.409
- N11-C12: 1.404
- C12:C13: 1.397
- C13:C14: 1.389
- C14:C15: 1.388
- C15:C16: 1.394
- C16-C17: 1.495
- C17-C18: 1.509
- C17=O19: 1.215
- C16:C20: 1.394
- C10:C5: 1.416
- C20:C12: 1.393

angle: value (degrees)
- C1-C2-N3: 112.9
- C2-N3-C4: 112.4
- C2-N3-C5: 117.4
- C4-N3-C5: 116.4
- N3-C5-C6: 122.1
- N3-C5-C10: 122.2
- C6-C5-C10: 115.6
- C5-C6-C7: 120.7
- C6-C7-N8: 124.0
- C7-N8-C9: 115.6
- N8-C9-C10: 125.7
- C9-C10-N11: 118.6
- C9-C10-C5: 118.4
- N11-C10-C5: 123.0

## O=[N+]([O-])c1cc(/C(=N/O)Oc2ccccc2)c(C/C=N/O)nn1

bond: length (Å)
- O1=N2: 1.212
- N2-O3: 1.225
- N2-C4: 1.485
- C4:C5: 1.385
- C5:C6: 1.381
- C6-C7: 1.478
- C7=N8: 1.280
- N8-O9: 1.387
- C7-O10: 1.352
- O10-C11: 1.391
- C11:C12: 1.386
- C12:C13: 1.391
- C13:C14: 1.390
- C14:C15: 1.391
- C15:C16: 1.389
- C6:C17: 1.410
- C17-C18: 1.502
- C18-C19: 1.497
- C19=N20: 1.272
- N20-O21: 1.401
- C17:N22: 1.336
- N22:N23: 1.328
- N23:C4: 1.311
- C16:C11: 1.387

angle: value (degrees)
- O1-N2-O3: 126.0
- O1-N2-C4: 118.3
- O3-N2-C4: 115.7
- N2-C4-C5: 118.8
- N2-C4-N23: 115.3
- C5-C4-N23: 125.9
- C4-C5-C6: 116.1
- C5-C6-C7: 118.9
- C5-C6-C17: 117.0
- C7-C6-C17: 124.2
- C6-C7-N8: 117.0
- C6-C7-O10: 115.4
- N8-C7-O10: 127.1
- C7-N8-O9: 112.4